Geometry and vibrations of O=C(O)c1cccc(/C=C/CS)c1, C10H10O2S, computed (gas phase, Å, at the energy minimum)

23
O=C(O)c1cccc(/C=C/CS)c1
O 0.759 3.848 -1.202
O 2.112 4.151 0.555
C -2.419 -2.917 -1.109
H -1.257 -2.511 0.705
H -0.275 1.575 -1.262
H 0.447 -1.540 1.600
C 0.201 1.202 -0.365
H -3.340 -3.151 -0.574
C 1.271 3.415 -0.201
H -2.683 -2.397 -2.027
C 0.601 -0.531 1.245
C -0.049 -0.094 0.083
C 1.690 1.606 1.494
C 1.059 2.048 0.334
C -0.974 -0.942 -0.678
H -1.258 -0.562 -1.655
H 2.176 5.008 0.117
S -1.713 -4.550 -1.502
H -0.608 -4.084 -2.094
H 1.950 -0.048 2.833
H 2.356 2.265 2.030
C 1.457 0.310 1.941
C -1.502 -2.101 -0.267

Frequencies (harmonic, cm-1): 19, 49, 65, 95, 122, 158, 198, 241, 275, 291, 343, 374, 426, 436, 518, 531, 611, 622, 640, 692, 712, 753, 766, 806, 826, 849, 916, 940, 949, 989, 1004, 1010, 1017, 1095, 1114, 1122, 1186, 1193, 1200, 1250, 1270, 1317, 1327, 1344, 1357, 1389, 1468, 1481, 1525, 1631, 1653, 1702, 1799, 2705, 3062, 3120, 3142, 3166, 3188, 3194, 3203, 3224, 3779
Zero-point energy: 110.7 kcal/mol
Entropy at 298.15 K (vibrations below 60 cm^-1 counted as 60): 472.2 J/(mol K)
Rotational constants (GHz): 1.950, 0.243, 0.221